Calculated vibrations of N#CCC(=O)/C=C/C[N+](=O)[O-], C6H6N2O3 (isolated molecules, harmonic)

Harmonic vibrations (cm^-1): 17, 38, 61, 75, 118, 145, 197, 303, 313, 358, 416, 463, 519, 572, 608, 646, 701, 828, 859, 927, 955, 964, 982, 1006, 1135, 1194, 1231, 1285, 1312, 1313, 1331, 1358, 1405, 1464, 1475, 1621, 1702, 1753, 2299, 3067, 3085, 3140, 3163, 3181, 3207
Zero-point energy: 316 kJ/mol
Entropy at 298.15 K (vibrations below 60 cm^-1 counted as 60): 444.8 J/(mol K)
Rotational constants (GHz): 1.907, 0.532, 0.465